# Calculated conformers of CN[C@H]1CC[C@H](C)[C@@](/C=N\c2cn[nH]c2B(O)O)([C@@H](O)C=O)C1 (isolated molecules, atoms numbered as in the SMILES, hydrogens last, machine-learned potential, ±0.004 eV)

conformer: shape, relative energy (eV)
1: C1-N2-C3-C4 -55°; C6-C8-C9-N10 -169°; C9-N10-C11-C12 -70°; N14-C15-B16-O17 -171°; C15-B16-O17-H40 4°; N2 on C3 equatorial; C7 on C6 equatorial; C9 on C8 axial; C19 on C8 equatorial; hydrogen bond O17-H···N10 2.16 Å; hydrogen bond O20-H···O22 2.04 Å, 0.000
2: C1-N2-C3-C4 70°; C6-C8-C9-N10 -125°; C9-N10-C11-C12 93°; N14-C15-B16-O17 15°; C15-B16-O17-H40 -178°; N2 on C3 axial; C7 on C6 axial; C9 on C8 equatorial; C19 on C8 axial; hydrogen bond O18-H···O20 1.94 Å, 0.131
3: C1-N2-C3-C4 80°; C6-C8-C9-N10 166°; C9-N10-C11-C12 75°; N14-C15-B16-O17 -8°; C15-B16-O17-H40 178°; hydrogen bond O18-H···N10 2.26 Å; hydrogen bond O20-H···O22 2.02 Å, 0.229
4: C1-N2-C3-C4 73°; C6-C8-C9-N10 -161°; C9-N10-C11-C12 -67°; N14-C15-B16-O17 11°; C15-B16-O17-H40 -177°; hydrogen bond O18-H···N10 2.11 Å; hydrogen bond O20-H···O22 2.01 Å, 0.246
5: C1-N2-C3-C4 61°; C6-C8-C9-N10 -166°; C9-N10-C11-C12 61°; N14-C15-B16-O17 -9°; C15-B16-O17-H40 178°; N2 on C3 equatorial; C7 on C6 equatorial; C9 on C8 axial; C19 on C8 equatorial; hydrogen bond O18-H···N10 2.06 Å, 0.282